## Computed geometry (gas phase, Å, at the energy minimum)

21
C6H12O3
H 2.58 -2.02 0.19
O -1.86 -2.06 0.89
H -1.10 -2.62 1.10
H 1.47 2.49 -0.76
H -2.28 -0.09 0.86
H -1.21 -1.46 -1.12
H -1.12 -0.56 2.13
C 0.14 1.04 0.27
H 2.45 -0.26 -0.05
H -0.83 3.03 0.14
C 1.94 -1.22 -0.18
C -1.43 -0.73 1.10
H -1.54 1.77 -0.98
H 0.71 1.24 -1.86
H 1.73 -1.37 -1.24
H 0.57 1.28 1.23
O -0.66 -0.67 -1.16
C -0.28 -0.40 0.16
C -0.69 2.11 -0.39
O 0.75 -1.28 0.59
C 0.67 1.78 -0.93
SMILES: CO[C@@](O)(CO)C1CC1